Deprotonation enthalpies, calculated (isolated molecules, 298.15 K, ±1.9 kJ/mol)

**CNC1CCCN1**

ion formed	atom	deprotonation enthalpy (kJ/mol)
CNC1CCC[N-]1	N	1612
C[N-]C1CCCN1	N	1619

**CNC1CCCNCN1**

ion formed	atom	deprotonation enthalpy (kJ/mol)
CNC1CCCNC[N-]1	N	1594
CNC1CCC[N-]CN1	N	1614
C[N-]C1CCCNCN1	N	1618

**CNC1CCCOC1O**

ion formed	atom	deprotonation enthalpy (kJ/mol)
CNC1CCCOC1[O-]	O	1514
C[N-]C1CCCOC1O	N	1573

**CNC1CCCSC1**

ion formed	atom	deprotonation enthalpy (kJ/mol)
C[N-]C1CCCSC1	N	1609

**CNC1CCNC1**

ion formed	atom	deprotonation enthalpy (kJ/mol)
C[N-]C1CCNC1	N	1617
CNC1CC[N-]C1	N	1623